Vibrations (calculated, gas phase, harmonic):

**COc1nncnc1NC1(C)CCCCC1, C11H18N4O**

Frequencies (harmonic, cm-1): 34, 56, 90, 118, 138, 165, 187, 193, 203, 250, 275, 296, 315, 325, 361, 391, 436, 445, 458, 477, 504, 524, 594, 620, 629, 669, 747, 796, 806, 812, 848, 868, 902, 928, 958, 965, 978, 1000, 1007, 1033, 1046, 1067, 1084, 1098, 1118, 1175, 1182, 1185, 1193, 1215, 1226, 1278, 1296, 1311, 1315, 1331, 1348, 1361, 1374, 1388, 1390, 1394, 1413, 1427, 1450, 1486, 1489, 1492, 1493, 1496, 1499, 1509, 1510, 1515, 1522, 1565, 1608, 1633, 3007, 3020, 3025, 3037, 3039, 3048, 3061, 3064, 3079, 3082, 3088, 3111, 3127, 3146, 3147, 3177, 3199, 3622
Zero-point energy: 184.4 kcal/mol
Entropy at 298.15 K (vibrations below 60 cm^-1 counted as 60): 505.8 J/(mol K)
Rotational constants (GHz): 1.080, 0.304, 0.260

**COc1nnco1, C3H4N2O2**

Frequencies (harmonic, cm-1): 120, 164, 246, 330, 512, 647, 716, 744, 833, 953, 980, 1031, 1075, 1131, 1192, 1228, 1261, 1421, 1479, 1497, 1510, 1571, 1668, 3068, 3152, 3192, 3302
Zero-point energy: 50.1 kcal/mol
Entropy at 298.15 K (vibrations below 60 cm^-1 counted as 60): 323.8 J/(mol K)
Rotational constants (GHz): 8.234, 2.239, 1.780

**COc1nnn(/C(=N/[C@H]2C[C@]2(C)/C=N/O)P(C)C)c1OC, C12H20N5O3P**

Frequencies (harmonic, cm-1): 12, 27, 31, 42, 52, 62, 69, 80, 120, 126, 149, 163, 173, 184, 191, 192, 202, 208, 223, 230, 237, 254, 273, 276, 301, 318, 345, 385, 394, 402, 433, 442, 473, 503, 547, 597, 622, 657, 666, 684, 704, 726, 730, 764, 784, 833, 842, 882, 901, 921, 942, 962, 974, 976, 981, 1002, 1036, 1049, 1060, 1074, 1107, 1114, 1163, 1181, 1184, 1187, 1211, 1215, 1230, 1241, 1264, 1304, 1314, 1320, 1337, 1359, 1397, 1417, 1427, 1453, 1462, 1464, 1467, 1474, 1476, 1481, 1486, 1491, 1496, 1501, 1510, 1513, 1514, 1535, 1646, 1676, 1693, 3033, 3036, 3040, 3050, 3050, 3101, 3112, 3118, 3120, 3121, 3122, 3126, 3138, 3145, 3151, 3157, 3163, 3170, 3244, 3844
Zero-point energy: 205.6 kcal/mol
Entropy at 298.15 K (vibrations below 60 cm^-1 counted as 60): 685.5 J/(mol K)
Rotational constants (GHz): 0.522, 0.160, 0.141